## Geometry (calculated, isolated molecules, Å, at the energy minimum)

### OB(O)c1onc2cccc(F)c12, C7H5BFNO3

18
C7H5BFNO3
N 1.8497 -0.4589 -1.3739
H 2.4129 2.4124 2.1149
C 1.5143 0.2520 -0.3090
C -0.3755 0.7668 1.1486
B -1.6934 -1.5118 -1.2431
H -2.5745 -2.6989 -2.5446
H 0.0188 2.1125 2.7187
H -3.5452 -1.7269 -0.6117
C 0.1388 0.0632 0.0284
H 3.3989 1.2346 0.1726
F -1.6588 0.6151 1.4821
C 0.4295 1.5861 1.8703
O -1.7351 -2.2744 -2.3666
C 1.8074 1.7519 1.5113
O 0.7001 -1.1162 -1.7417
O -2.7207 -1.2976 -0.3820
C -0.3301 -0.8210 -0.9209
C 2.3628 1.1110 0.4466

Rotational constants (GHz): 1.385, 0.688, 0.460

### CO[C@H]1SC[C@H](CCO)C[C@@H]1CN, C9H19NO2S

32
C9H19NO2S
H -2.1886 -1.7865 -3.1181
N 0.6169 -3.5372 -0.2668
H -3.5386 -1.4304 -2.0173
H 2.7678 1.8534 1.3215
C 2.0555 2.5743 1.7319
C -2.6982 -2.0996 -2.2031
H -0.9343 2.0010 -1.1290
H -0.3391 1.1464 1.7352
H 0.2100 3.4989 1.2255
C 0.8392 2.6939 0.8389
C 0.9841 -2.1511 -0.5219
C 0.8020 0.2552 0.1611
H -1.8073 2.5323 0.3067
C -1.2298 1.7105 -0.1166
H -0.3401 -3.6805 -0.5596
C -1.1592 -0.8810 -0.9009
H -3.0596 -3.1166 -2.3201
O -1.7947 -2.1114 -1.1109
H 0.6413 -3.7169 0.7285
H 1.0915 -2.0185 -1.6023
H 1.1736 2.9968 -0.1581
H 1.2000 0.5442 -0.8206
H 1.9754 -1.9869 -0.0947
S -2.3649 0.3109 -0.2083
O 1.6136 2.1604 3.0187
C -0.0007 1.4197 0.7339
H -0.8143 -0.4733 -1.8631
H 2.5576 3.5435 1.7906
H 2.3712 2.1212 3.6034
H -0.3335 -1.3730 0.9979
C 0.0384 -1.0643 0.0164
H 1.6649 0.0647 0.8013

Rotational constants (GHz): 1.050, 0.411, 0.320

### CO[C@H]1SC[C@@H](CCO)C[C@H]1CN, C9H19NO2S

32
C9H19NO2S
C 1.0180 0.3285 -0.9754
H 3.4400 -0.8653 -1.9540
H 0.9113 0.3911 -3.1156
H -3.1820 0.5299 2.3277
H -0.6995 1.9110 0.5765
O -1.0784 -1.1792 1.6288
C 2.9131 -0.1975 -2.6331
O 3.5088 1.0776 -2.4425
H 0.1446 -2.0351 3.0678
C -0.5390 0.1228 1.6757
H -1.3864 -2.8653 2.6931
S 1.2726 0.1578 1.7855
H -0.9371 0.8707 -1.6812
H 1.3714 1.3585 -0.8821
H 3.1213 1.6867 -3.0737
H -1.3924 -1.3760 3.6677
H 1.3453 -1.5285 0.0815
H 2.7466 -0.4497 0.0827
C -0.5031 0.3083 -0.8491
H 3.0955 -0.5606 -3.6483
H -2.9238 -0.0948 0.0975
H -0.8526 -0.7240 -0.9517
H -4.1020 1.6163 1.5619
N -3.1460 1.3168 1.6925
C 1.4203 -0.2046 -2.3506
C -1.0461 0.8819 0.4562
C -0.9120 -1.8986 2.8345
H 1.0540 -1.2299 -2.4664
H -2.8816 1.6083 -0.3485
C -2.5735 0.8922 0.4146
H -0.8669 0.6343 2.5869
C 1.6596 -0.4837 0.1412

Rotational constants (GHz): 1.130, 0.398, 0.340

### CO[C@H]1SC[C@@H](CCO)C[C@@H]1CN, C9H19NO2S

32
C9H19NO2S
C 0.8767 0.1728 0.7408
H -0.6566 0.2846 2.2578
H 0.7867 -1.4101 -0.7211
C -3.9349 0.3532 0.7708
H 0.4611 1.6522 2.2733
H 0.3011 1.6490 -1.6817
O 3.4404 -0.7034 -0.3112
H -4.4868 -0.4495 1.2501
H -4.5276 0.7586 -0.0547
H 2.4623 0.2005 2.1874
H 1.7341 -0.1317 -2.2669
H 3.9747 0.0251 0.0110
C 1.9115 -0.5454 1.6054
C -0.1080 0.7618 -2.1629
H 2.3988 -2.2648 0.3932
H -0.8391 1.1204 -2.8912
H 1.4092 -1.1963 2.3283
H 1.4102 0.8830 0.1047
C -1.9193 0.7050 -0.4038
S -1.2203 1.9979 0.6755
H -2.5222 1.2675 -1.1280
H 3.6923 -1.7514 1.4642
O -2.7300 -0.2101 0.2913
H -0.4829 -1.4702 0.4898
C 0.0970 -0.7943 -0.1446
C -0.0798 0.9619 1.6248
C 2.8950 -1.3911 0.8096
N 0.9723 0.1094 -2.8891
H 0.6536 -0.7506 -3.3159
H -1.3861 -0.8822 -1.6708
H -3.7384 1.1487 1.4910
C -0.8450 -0.1005 -1.1269

Rotational constants (GHz): 1.017, 0.465, 0.392